Calculated bond lengths and angles (isolated molecules, atoms numbered as in the SMILES, hydrogens last)

C(/C=C/C1CCC1)=C\Cc1ccccc1

| bond | length (Å) |
| --- | --- |
| C1-C2 | 1.452 |
| C2=C3 | 1.341 |
| C3-C4 | 1.483 |
| C4-C5 | 1.551 |
| C5-C6 | 1.543 |
| C6-C7 | 1.543 |
| C1=C8 | 1.340 |
| C8-C9 | 1.504 |
| C9-C10 | 1.503 |
| C10:C11 | 1.394 |
| C11:C12 | 1.391 |
| C12:C13 | 1.391 |
| C13:C14 | 1.391 |
| C14:C15 | 1.391 |
| C7-C4 | 1.552 |
| C15:C10 | 1.394 |
| C1-H16 | 1.085 |
| C2-H17 | 1.086 |
| C3-H18 | 1.088 |
| C4-H19 | 1.092 |
| C5-H20 | 1.088 |
| C5-H21 | 1.091 |
| C6-H22 | 1.087 |
| C6-H23 | 1.089 |
| C7-H24 | 1.090 |
| C7-H25 | 1.088 |
| C8-H26 | 1.086 |
| C9-H27 | 1.094 |
| C9-H28 | 1.094 |
| C11-H29 | 1.083 |
| C12-H30 | 1.081 |
| C13-H31 | 1.081 |
| C14-H32 | 1.081 |
| C15-H33 | 1.083 |

| angle | value (degrees) |
| --- | --- |
| C2-C1-C8 | 123.2 |
| C1-C2-C3 | 123.9 |
| C2-C3-C4 | 124.9 |
| C3-C4-C5 | 118.9 |
| C3-C4-C7 | 118.8 |
| C5-C4-C7 | 87.3 |
| C4-C5-C6 | 88.5 |
| C5-C6-C7 | 87.9 |
| C6-C7-C4 | 88.5 |
| C1-C8-C9 | 125.9 |
| C8-C9-C10 | 114.4 |
| C9-C10-C11 | 120.7 |
| C9-C10-C15 | 120.6 |
| C11-C10-C15 | 118.6 |

C(=C/C1CCC1)/C=C/Cc1ccccc1

| bond | length (Å) |
| --- | --- |
| C1=C2 | 1.344 |
| C2-C3 | 1.485 |
| C3-C4 | 1.551 |
| C4-C5 | 1.543 |
| C5-C6 | 1.543 |
| C1-C7 | 1.453 |
| C7=C8 | 1.340 |
| C8-C9 | 1.497 |
| C9-C10 | 1.512 |
| C10:C11 | 1.393 |
| C11:C12 | 1.392 |
| C12:C13 | 1.389 |
| C13:C14 | 1.392 |
| C14:C15 | 1.389 |
| C6-C3 | 1.553 |
| C15:C10 | 1.396 |
| C1-H16 | 1.085 |
| C2-H17 | 1.086 |
| C3-H18 | 1.089 |
| C4-H19 | 1.088 |
| C4-H20 | 1.090 |
| C5-H21 | 1.087 |
| C5-H22 | 1.089 |
| C6-H23 | 1.090 |
| C6-H24 | 1.088 |
| C7-H25 | 1.084 |
| C8-H26 | 1.086 |
| C9-H27 | 1.093 |
| C9-H28 | 1.092 |
| C11-H29 | 1.083 |
| C12-H30 | 1.081 |
| C13-H31 | 1.081 |
| C14-H32 | 1.081 |
| C15-H33 | 1.082 |

| angle | value (degrees) |
| --- | --- |
| C2-C1-C7 | 126.4 |
| C1-C2-C3 | 127.5 |
| C2-C3-C4 | 118.2 |
| C2-C3-C6 | 118.1 |
| C4-C3-C6 | 87.3 |
| C3-C4-C5 | 88.6 |
| C4-C5-C6 | 88.0 |
| C5-C6-C3 | 88.6 |
| C1-C7-C8 | 123.0 |
| C7-C8-C9 | 124.4 |
| C8-C9-C10 | 112.4 |
| C9-C10-C11 | 121.1 |
| C9-C10-C15 | 120.3 |
| C11-C10-C15 | 118.7 |

C(=C/Cc1ccccc1)/C=C/C1CCC1

| bond | length (Å) |
| --- | --- |
| C1=C2 | 1.343 |
| C2-C3 | 1.500 |
| C3-C4 | 1.513 |
| C4:C5 | 1.393 |
| C5:C6 | 1.392 |
| C6:C7 | 1.389 |
| C7:C8 | 1.392 |
| C8:C9 | 1.389 |
| C1-C10 | 1.453 |
| C10=C11 | 1.342 |
| C11-C12 | 1.483 |
| C12-C13 | 1.552 |
| C13-C14 | 1.543 |
| C14-C15 | 1.543 |
| C9:C4 | 1.396 |
| C15-C12 | 1.552 |
| C1-H16 | 1.085 |
| C2-H17 | 1.084 |
| C3-H18 | 1.090 |
| C3-H19 | 1.092 |
| C5-H20 | 1.083 |
| C6-H21 | 1.081 |
| C7-H22 | 1.081 |
| C8-H23 | 1.081 |
| C9-H24 | 1.083 |
| C10-H25 | 1.084 |
| C11-H26 | 1.088 |
| C12-H27 | 1.092 |
| C13-H28 | 1.091 |
| C13-H29 | 1.088 |
| C14-H30 | 1.087 |
| C14-H31 | 1.089 |
| C15-H32 | 1.090 |
| C15-H33 | 1.088 |

| angle | value (degrees) |
| --- | --- |
| C2-C1-C10 | 126.4 |
| C1-C2-C3 | 126.4 |
| C2-C3-C4 | 112.1 |
| C3-C4-C5 | 121.1 |
| C3-C4-C9 | 120.1 |
| C5-C4-C9 | 118.7 |
| C4-C5-C6 | 120.8 |
| C5-C6-C7 | 120.1 |
| C6-C7-C8 | 119.6 |
| C7-C8-C9 | 120.2 |
| C8-C9-C4 | 120.7 |
| C1-C10-C11 | 123.1 |
| C10-C11-C12 | 125.0 |
| C11-C12-C13 | 118.8 |

CN(O)c1nnnc(NO)c1C=O

| bond | length (Å) |
| --- | --- |
| C1-N2 | 1.442 |
| N2-O3 | 1.394 |
| N2-C4 | 1.338 |
| C4:N5 | 1.364 |
| N5:N6 | 1.307 |
| N6:N7 | 1.303 |
| N7:C8 | 1.363 |
| C8-N9 | 1.323 |
| N9-O10 | 1.381 |
| C8:C11 | 1.414 |
| C11-C12 | 1.443 |
| C12=O13 | 1.227 |
| C11:C4 | 1.408 |
| C1-H14 | 1.088 |
| C1-H15 | 1.087 |
| C1-H16 | 1.087 |
| O3-H17 | 0.980 |
| N9-H18 | 1.012 |
| O10-H19 | 0.976 |
| C12-H20 | 1.098 |

| angle | value (degrees) |
| --- | --- |
| C1-N2-O3 | 111.4 |
| C1-N2-C4 | 127.4 |
| O3-N2-C4 | 117.0 |
| N2-C4-N5 | 113.0 |
| N2-C4-C11 | 125.3 |
| N5-C4-C11 | 121.7 |
| C4-N5-N6 | 120.5 |
| N5-N6-N7 | 122.4 |
| N6-N7-C8 | 119.4 |
| N7-C8-N9 | 114.2 |
| N7-C8-C11 | 122.9 |
| N9-C8-C11 | 122.9 |
| C8-N9-O10 | 120.0 |
| C8-C11-C12 | 120.2 |

SC/N=C/CC1CC1

| bond | length (Å) |
| --- | --- |
| S1-C2 | 1.812 |
| C2-N3 | 1.446 |
| N3=C4 | 1.270 |
| C4-C5 | 1.494 |
| C5-C6 | 1.509 |
| C6-C7 | 1.500 |
| C7-C8 | 1.505 |
| C8-C6 | 1.503 |
| S1-H9 | 1.337 |
| C2-H10 | 1.096 |
| C2-H11 | 1.087 |
| C4-H12 | 1.097 |
| C5-H13 | 1.089 |
| C5-H14 | 1.094 |
| C6-H15 | 1.082 |
| C7-H16 | 1.079 |
| C7-H17 | 1.080 |
| C8-H18 | 1.081 |
| C8-H19 | 1.079 |

| angle | value (degrees) |
| --- | --- |
| S1-C2-N3 | 111.5 |
| C2-N3-C4 | 116.6 |
| N3-C4-C5 | 122.0 |
| C4-C5-C6 | 111.2 |
| C5-C6-C7 | 119.4 |
| C5-C6-C8 | 119.4 |
| C7-C6-C8 | 60.2 |
| C6-C7-C8 | 60.0 |
| C7-C8-C6 | 59.8 |